# Computed reaction enthalpies from bond strengths (isolated molecules, 298.15 K, bond dissociation enthalpies in kcal/mol, ±0.5 kcal/mol)

C=Cc1coc(OC)n1 + F → CF + C=Cc1coc(O)n1: ΔH 4.3 kcal/mol
  broken: C-O in C=Cc1coc(OC)n1 55.9, F-H in F 136.3
  formed: C-F in CF 110.3, O-H in C=Cc1coc(O)n1 77.6